**Calculated conformers (isolated molecules, atoms numbered as in the SMILES, hydrogens last, ±0.1 kcal/mol)**

COC(=O)N1C[C@H](SC)C[C@H]2CCCSC[C@@]21NN:

conformer,shape,relative energy (kcal/mol)
1,C1-O2-C3-O4 0°; O2-C3-N5-C6 11°; C6-C7-S8-C9 -64°; C16-C17-N18-N19 -159°; C17-N18-N19-H41 -151°; hydrogen bond N18-H···O4 2.29 Å,0.00
2,C1-O2-C3-O4 0°; O2-C3-N5-C6 -10°; C6-C7-S8-C9 59°; C16-C17-N18-N19 -169°; C17-N18-N19-H41 -153°; hydrogen bond N18-H···O4 2.11 Å,2.12
3,C1-O2-C3-O4 4°; O2-C3-N5-C6 -171°; C6-C7-S8-C9 -64°; C16-C17-N18-N19 -160°; C17-N18-N19-H41 -153°,2.79
4,C1-O2-C3-O4 1°; O2-C3-N5-C6 10°; C6-C7-S8-C9 73°; C16-C17-N18-N19 -62°; C17-N18-N19-H41 -91°; hydrogen bond N19-H···O4 2.29 Å,3.93
5,C1-O2-C3-O4 1°; O2-C3-N5-C6 15°; C6-C7-S8-C9 -61°; C16-C17-N18-N19 49°; C17-N18-N19-H41 -98°; hydrogen bond N18-H···O4 2.09 Å,4.61

COC(=O)N1C[C@H](SC)C[C@@H]2CCCSC[C@]21NN:

conformer,shape,relative energy (kcal/mol)
1,C1-O2-C3-O4 -2°; O2-C3-N5-C6 2°; C6-C7-S8-C9 73°; C16-C17-N18-N19 70°; C17-N18-N19-H41 29°,0.00
2,C1-O2-C3-O4 -2°; O2-C3-N5-C6 1°; C6-C7-S8-C9 176°; C16-C17-N18-N19 70°; C17-N18-N19-H41 29°,0.88
3,C1-O2-C3-O4 -3°; O2-C3-N5-C6 9°; C6-C7-S8-C9 65°; C16-C17-N18-N19 169°; C17-N18-N19-H41 157°; hydrogen bond N18-H···O4 2.15 Å,1.40
4,C1-O2-C3-O4 3°; O2-C3-N5-C6 -160°; C6-C7-S8-C9 69°; C16-C17-N18-N19 67°; C17-N18-N19-H41 31°,2.60
5,C1-O2-C3-O4 0°; O2-C3-N5-C6 33°; C6-C7-S8-C9 -65°; C16-C17-N18-N19 67°; C17-N18-N19-H41 24°,3.49

COC(=O)N1C[C@H](SC)C[C@@H]2CCCSC[C@@]21NN:

conformer,shape,relative energy (kcal/mol)
1,C1-O2-C3-O4 -3°; O2-C3-N5-C6 14°; C6-C7-S8-C9 71°; C16-C17-N18-N19 -55°; C17-N18-N19-H41 147°; hydrogen bond N18-H···O4 2.15 Å; hydrogen bond N19-H···O4 2.16 Å,0.00
2,C1-O2-C3-O4 3°; O2-C3-N5-C6 -166°; C6-C7-S8-C9 71°; C16-C17-N18-N19 -63°; C17-N18-N19-H41 81°,2.39
3,C1-O2-C3-O4 2°; O2-C3-N5-C6 -11°; C6-C7-S8-C9 -73°; C16-C17-N18-N19 -171°; C17-N18-N19-H41 -151°; hydrogen bond N18-H···O4 2.02 Å,3.82
4,C1-O2-C3-O4 1°; O2-C3-N5-C6 171°; C6-C7-S8-C9 169°; C16-C17-N18-N19 -166°; C17-N18-N19-H41 -155°,4.22

COC(=O)N1C[C@H]1[C@H](C)CO:

conformer,shape,relative energy (kcal/mol)
1,C1-O2-C3-O4 2°; O2-C3-N5-C6 -59°; C6-C7-C8-C9 -105°; C7-C8-C10-O11 52°; C8-C10-O11-H24 -81°; hydrogen bond O11-H···O4 2.14 Å,0.00
2,C1-O2-C3-O4 -2°; O2-C3-N5-C6 141°; C6-C7-C8-C9 -87°; C7-C8-C10-O11 -66°; C8-C10-O11-H24 61°,0.96
3,C1-O2-C3-O4 0°; O2-C3-N5-C6 143°; C6-C7-C8-C9 -88°; C7-C8-C10-O11 66°; C8-C10-O11-H24 -165°,2.44
4,C1-O2-C3-O4 -1°; O2-C3-N5-C6 141°; C6-C7-C8-C9 -89°; C7-C8-C10-O11 -176°; C8-C10-O11-H24 73°,2.87
5,C1-O2-C3-O4 -1°; O2-C3-N5-C6 141°; C6-C7-C8-C9 30°; C7-C8-C10-O11 66°; C8-C10-O11-H24 -66°,4.10

COC(=O)N1C[C@H]1[C@@H](C)CO:

conformer,shape,relative energy (kcal/mol)
1,C1-O2-C3-O4 -1°; O2-C3-N5-C6 146°; C6-C7-C8-C9 -78°; C7-C8-C10-O11 70°; C8-C10-O11-H24 -60°,0.00
2,C1-O2-C3-O4 -2°; O2-C3-N5-C6 140°; C6-C7-C8-C9 148°; C7-C8-C10-O11 62°; C8-C10-O11-H24 179°,1.29
3,C1-O2-C3-O4 -1°; O2-C3-N5-C6 141°; C6-C7-C8-C9 147°; C7-C8-C10-O11 64°; C8-C10-O11-H24 -63°,1.36
4,C1-O2-C3-O4 -1°; O2-C3-N5-C6 140°; C6-C7-C8-C9 149°; C7-C8-C10-O11 175°; C8-C10-O11-H24 180°,1.83
5,C1-O2-C3-O4 -1°; O2-C3-N5-C6 141°; C6-C7-C8-C9 150°; C7-C8-C10-O11 177°; C8-C10-O11-H24 -66°,1.98

COC(=O)N1C[C@H]2[C@H](CN)CC[C@@H](C(C)(C)C)[C@H]21:

conformer,shape,relative energy (kcal/mol)
1,C1-O2-C3-O4 1°; O2-C3-N5-C6 -36°; C7-C8-C9-N10 57°; C8-C9-N10-H28 -173°; C12-C13-C14-C15 -66°,0.00
2,C1-O2-C3-O4 1°; O2-C3-N5-C6 -31°; C7-C8-C9-N10 172°; C8-C9-N10-H28 174°; C12-C13-C14-C15 52°,0.46
3,C1-O2-C3-O4 2°; O2-C3-N5-C6 -36°; C7-C8-C9-N10 171°; C8-C9-N10-H28 -171°; C12-C13-C14-C15 -66°,0.53
4,C1-O2-C3-O4 1°; O2-C3-N5-C6 -31°; C7-C8-C9-N10 -58°; C8-C9-N10-H28 170°; C12-C13-C14-C15 176°,0.81
5,C1-O2-C3-O4 1°; O2-C3-N5-C6 -36°; C7-C8-C9-N10 58°; C8-C9-N10-H28 -60°; C12-C13-C14-C15 177°,0.82